Geometry of C[C@H]1CC[C@@]1(C#N)NOC(C)(C)C, C10H18N2O (computed, isolated molecules, Å, at the energy minimum)

Rotational constants (GHz): 1.313, 0.545, 0.470

31
C[C@H]1CC[C@@]1(C#N)NOC(C)(C)C
C 0.736 -0.332 2.665
C -0.037 0.885 2.199
C 0.659 2.223 2.548
C 1.288 2.239 1.137
C 0.209 1.225 0.686
C -0.958 1.915 0.129
N -1.879 2.497 -0.258
N 0.671 0.222 -0.248
O -0.340 -0.788 -0.295
C -0.548 -1.257 -1.650
C 0.731 -1.893 -2.169
C -1.006 -0.124 -2.549
C -1.642 -2.294 -1.476
H 1.802 -0.237 2.449
H 0.636 -0.440 3.744
H 0.365 -1.239 2.189
H -1.086 0.802 2.474
H -0.053 3.035 2.676
H 1.343 2.205 3.392
H 1.333 3.178 0.594
H 2.268 1.764 1.119
H 1.467 -0.239 0.187
H 1.521 -1.149 -2.257
H 0.561 -2.326 -3.154
H 1.060 -2.686 -1.496
H -1.196 -0.507 -3.551
H -0.241 0.648 -2.613
H -1.921 0.325 -2.166
H -1.316 -3.083 -0.800
H -1.888 -2.738 -2.440
H -2.538 -1.830 -1.067